**Computed electron affinities of radicals (gas phase, 298.15 K, ±0.02 eV)**

| radical | anion | electron affinity (eV) |
| --- | --- | --- |
| [O]CCC(=S)COC(F)(F)F | [O-]CCC(=S)COC(F)(F)F | 2.906 |
| [O]P(=O)(O)OCCO | O=P([O-])(O)OCCO | 4.717 |